# Bond strengths of O=S(=O)(O)OCC(O)CCl, calculated (gas phase, 298.15 K, machine-learned potential, ±0.5 kcal/mol)

bond  radicals formed                                bond dissociation enthalpy (kcal/mol)
O-H   [O]S(=O)(=O)OCC(O)CCl + hydrogen atom ([H])    112.6
O-H   [O]C(CCl)COS(=O)(=O)O + hydrogen atom ([H])    110.6
C-H   O=S(=O)(O)O[CH]C(O)CCl + hydrogen atom ([H])   101.3
C-H   O=S(=O)(O)OCC(O)[CH]Cl + hydrogen atom ([H])   98.9
C-O   O=S(=O)(O)OC[CH]CCl + hydroxyl radical ([OH])  98.1
O-S   O=[S](=O)OCC(O)CCl + hydroxyl radical ([OH])   96.2
C-O   [O]S(=O)(=O)O + [CH2]C(O)CCl                   93.5
C-H   O=S(=O)(O)OC[C](O)CCl + hydrogen atom ([H])    92.5
C-C   [CH2]OS(=O)(=O)O + O[CH]CCl                    90.5
O-S   O=[S](=O)O + [O]CC(O)CCl                       87.5
C-C   O=S(=O)(O)OC[CH]O + [CH2]Cl                    87.3
C-Cl  [CH2]C(O)COS(=O)(=O)O + chlorine atom ([Cl])   84.6